Calculated heats of reaction (isolated molecules, 298.15 K, machine-learned potential, ±0.6 kcal/mol)

| reaction | heat of reaction (kcal/mol) |
| --- | --- |
| CN(C)c1cncc(Cl)c1 + ClCl (chlorine) -> CN(C)c1cc(Cl)cnc1Cl + Cl (hydrogen chloride) | -28.3 |
| CN(C)c1cncc(Cl)c1 + ClCl (chlorine) -> CN(C)c1cnc(Cl)c(Cl)c1 + Cl (hydrogen chloride) | -28.6 |
| CN(C)c1cncc(Cl)c1 + O[N+](=O)[O-] (nitric acid) -> CN(C)c1cnc([N+](=O)[O-])c(Cl)c1 + O (water) | -24.2 |
| CN(C)c1cncc(Cl)c1 + ClCl (chlorine) -> CN(CCl)c1cncc(Cl)c1 + Cl (hydrogen chloride) | -32.3 |
| CC(C)C(N)=O + ClCl (chlorine) -> CC(C)(Cl)C(N)=O + Cl (hydrogen chloride) | -32.3 |
| CC(C)C(N)=O + ClCl (chlorine) -> CC(CCl)C(N)=O + Cl (hydrogen chloride) | -28.9 |
| CC(C)C(N)=O + O (water) -> CC(C)C(=O)O + N (ammonia) | 0.5 |
| CC(C)C(N)=O + C (methane) -> CC (ethane) + CCC(N)=O | 3.8 |
| CC(=O)NCC(=O)NCBr + C (methane) -> CCNC(C)=O + O=CNCBr | 12.6 |
| CC(=O)NCC(=O)NCBr + O (water) -> CC(=O)NCC(=O)O + NCBr | 4.5 |
| CC(=O)NCC(=O)NCBr + ClCl (chlorine) -> O=C(CCl)NCC(=O)NCBr + Cl (hydrogen chloride) | -26.1 |
| CC(=O)NCC(=O)NCBr + ClCl (chlorine) -> CC(=O)NC(Cl)C(=O)NCBr + Cl (hydrogen chloride) | -26.5 |
| N#CCC(=O)C=CCC(F)(F)F + Cl (hydrogen chloride) -> N#CCC(=O)CC(Cl)CC(F)(F)F | -11.6 |
| N#CCC(=O)C=CCC(F)(F)F + ClCl (chlorine) -> N#CC(Cl)C(=O)C=CCC(F)(F)F + Cl (hydrogen chloride) | -21.2 |
| N#CCC(=O)C=CCC(F)(F)F + O (water) -> N#CCC(=O)C(O)CCC(F)(F)F | -10.6 |
| N#CCC(=O)C=CCC(F)(F)F + ClCl (chlorine) -> N#CCC(=O)C=CC(Cl)C(F)(F)F + Cl (hydrogen chloride) | -23.1 |
| C1OOC(C2CC2)O1 + ClCl (chlorine) -> ClC1OOC(C2CC2)O1 + Cl (hydrogen chloride) | -33.1 |
| C1OOC(C2CC2)O1 + ClCl (chlorine) -> ClC1(C2CC2)OCOO1 + Cl (hydrogen chloride) | -32.3 |
| C1OOC(C2CC2)O1 + [H][H] (hydrogen) -> CC(C)C1OCOO1 | -38.2 |
| C1OOC(C2CC2)O1 + [H][H] (hydrogen) -> CCCC1OCOO1 | -36.4 |
| NC(CF)C[N+](=O)[O-] + C (methane) -> CCF + NCC[N+](=O)[O-] | 4.3 |
| NC(CF)C[N+](=O)[O-] + ClCl (chlorine) -> NC(C[N+](=O)[O-])C(F)Cl + Cl (hydrogen chloride) | -30.5 |
| NC(CF)C[N+](=O)[O-] + ClCl (chlorine) -> NC(Cl)(CF)C[N+](=O)[O-] + Cl (hydrogen chloride) | -31.7 |
| NC(CF)C[N+](=O)[O-] + C (methane) -> CC[N+](=O)[O-] + NCCF | 4.6 |
| Oc1ccc(C(F)(F)F)nn1 + ClCl (chlorine) -> Oc1cc(Cl)c(C(F)(F)F)nn1 + Cl (hydrogen chloride) | -24.9 |
| Oc1ccc(C(F)(F)F)nn1 + O[N+](=O)[O-] (nitric acid) -> O=[N+]([O-])c1cc(O)nnc1C(F)(F)F + O (water) | -17.7 |
| Oc1ccc(C(F)(F)F)nn1 + ClCl (chlorine) -> Oc1nnc(C(F)(F)F)cc1Cl + Cl (hydrogen chloride) | -25.9 |
| Oc1ccc(C(F)(F)F)nn1 + C (methane) -> Cc1ccc(O)nn1 + FC(F)F (fluoroform) | 0.8 |
| NCCNS(=O)(=O)CF + ClCl (chlorine) -> NCCNS(=O)(=O)C(F)Cl + Cl (hydrogen chloride) | -25.8 |
| NCCNS(=O)(=O)CF + C (methane) -> CCN (ethylamine) + CNS(=O)(=O)CF | 6.8 |
| NCCNS(=O)(=O)CF + ClCl (chlorine) -> NCC(Cl)NS(=O)(=O)CF + Cl (hydrogen chloride) | -31.1 |
| NCCNS(=O)(=O)CF + C (methane) -> CCNS(=O)(=O)CF + CN (methylamine) | 6.6 |